Computed conformers (isolated molecules, atoms numbered as in the SMILES, hydrogens last, machine-learned potential, ±0.1 kcal/mol)

**CCCCc1nc(/C(C)=N\O)cc(F)c1N(C)CC#N**

| conformer | shape | ΔE (kcal/mol) |
| --- | --- | --- |
| 1 | C1-C2-C3-C4 68°; C2-C3-C4-C5 65°; C3-C4-C5-N6 68°; N6-C7-C8-C9 180°; C8-N10-O11-H33 0°; hydrogen bond O11-H···N6 1.70 Å | 0.00 |
| 2 | C1-C2-C3-C4 179°; C2-C3-C4-C5 64°; C3-C4-C5-N6 74°; N6-C7-C8-C9 -28°; C8-N10-O11-H33 -177° | 0.34 |
| 3 | C1-C2-C3-C4 -63°; C2-C3-C4-C5 -177°; C3-C4-C5-N6 96°; N6-C7-C8-C9 -31°; C8-N10-O11-H33 -176° | 1.37 |
| 4 | C1-C2-C3-C4 65°; C2-C3-C4-C5 177°; C3-C4-C5-N6 -91°; N6-C7-C8-C9 -29°; C8-N10-O11-H33 -176° | 1.37 |
| 5 | C1-C2-C3-C4 -63°; C2-C3-C4-C5 -178°; C3-C4-C5-N6 -91°; N6-C7-C8-C9 -27°; C8-N10-O11-H33 -176° | 1.52 |

**COc1cccc(/C=C\CN(C)C)c1**

| conformer | shape | ΔE (kcal/mol) |
| --- | --- | --- |
| 1 | C1-O2-C3-C4 179°; C6-C7-C8-C9 147°; C8-C9-C10-N11 91°; C9-C10-N11-C12 180° | 0.00 |
| 2 | C1-O2-C3-C4 -1°; C6-C7-C8-C9 -145°; C8-C9-C10-N11 143°; C9-C10-N11-C12 -68° | 1.11 |
| 3 | C1-O2-C3-C4 179°; C6-C7-C8-C9 38°; C8-C9-C10-N11 142°; C9-C10-N11-C12 -68° | 1.13 |
| 4 | C1-O2-C3-C4 1°; C6-C7-C8-C9 37°; C8-C9-C10-N11 142°; C9-C10-N11-C12 -68° | 1.24 |

**CCc1ccc(C(N)=O)o1**

| conformer | shape | ΔE (kcal/mol) |
| --- | --- | --- |
| 1 | C1-C2-C3-C4 114°; C5-C6-C7-N8 -180°; C6-C7-N8-H18 -177° | 0.00 |
| 2 | C1-C2-C3-C4 118°; C5-C6-C7-N8 9°; C6-C7-N8-H18 171° | 3.01 |
| 3 | C1-C2-C3-C4 -118°; C5-C6-C7-N8 10°; C6-C7-N8-H18 24° | 3.05 |

**CC(=O)NC[C@@H](F)C(=O)NCF**

| conformer | shape | ΔE (kcal/mol) |
| --- | --- | --- |
| 1 | C1-C2-N4-C5 173°; C2-N4-C5-C6 -86°; N4-C5-C6-F7 168°; C5-C6-C8-O9 49°; C6-C8-N10-C11 174° | 0.00 |
| 2 | C1-C2-N4-C5 174°; C2-N4-C5-C6 -89°; N4-C5-C6-F7 169°; C5-C6-C8-O9 51°; C6-C8-N10-C11 175°; hydrogen bond N4-H···O9 2.30 Å | 0.00 |
| 3 | C1-C2-N4-C5 171°; C2-N4-C5-C6 -84°; N4-C5-C6-F7 168°; C5-C6-C8-O9 49°; C6-C8-N10-C11 174° | 0.02 |
| 4 | C1-C2-N4-C5 -177°; C2-N4-C5-C6 106°; N4-C5-C6-F7 -71°; C5-C6-C8-O9 54°; C6-C8-N10-C11 171° | 0.54 |
| 5 | C1-C2-N4-C5 177°; C2-N4-C5-C6 -102°; N4-C5-C6-F7 62°; C5-C6-C8-O9 64°; C6-C8-N10-C11 174° | 2.39 |